Computed enthalpies of isomers (gas phase, 298.15 K)

C10H9BrFN (±2 kJ/mol)

{"isomer": "N#CC[C@H](Br)Cc1ccc(F)cc1", "enthalpy_above_the_lowest_of_these_kj_per_mol": 0.9}
{"isomer": "N#CCC[C@H](Br)c1ccc(F)cc1", "enthalpy_above_the_lowest_of_these_kj_per_mol": 0.0}

C12H11FN2 (±1 kJ/mol)

{"isomer": "C=C[C@H](C#N)N/C=C\\c1ccc(F)cc1", "enthalpy_above_the_lowest_of_these_kj_per_mol": 0.4}
{"isomer": "C=C[C@H](C#N)N/C=C/c1ccc(F)cc1", "enthalpy_above_the_lowest_of_these_kj_per_mol": 0.0}

C2H2F3NO2 (±1.5 kJ/mol)

{"isomer": "O=[N+]([O-])CC(F)(F)F", "enthalpy_above_the_lowest_of_these_kj_per_mol": 359.3}
{"isomer": "O=NOCC(F)(F)F", "enthalpy_above_the_lowest_of_these_kj_per_mol": 345.1}
{"isomer": "O/N=C\\OC(F)(F)F", "enthalpy_above_the_lowest_of_these_kj_per_mol": 262.5}
{"isomer": "O=C(O)NC(F)(F)F", "enthalpy_above_the_lowest_of_these_kj_per_mol": 0.0}

C10H13NO2 (±1 kJ/mol)

{"isomer": "CCC/C(=N/O)Oc1ccccc1", "enthalpy_above_the_lowest_of_these_kj_per_mol": 1.9}
{"isomer": "CCC/C(=N\\O)Oc1ccccc1", "enthalpy_above_the_lowest_of_these_kj_per_mol": 0.0}

C9H11ClF3N3O6S (±1.4 kJ/mol)

{"isomer": "CS[C@]1([N+](=O)[O-])C[C@@](C)(Cl)N(C(=O)COC(F)(F)F)[C@H]1[N+](=O)[O-]", "enthalpy_above_the_lowest_of_these_kj_per_mol": 13.1}
{"isomer": "CS[C@]1([N+](=O)[O-])C[C@](C)(Cl)N(C(=O)COC(F)(F)F)[C@H]1[N+](=O)[O-]", "enthalpy_above_the_lowest_of_these_kj_per_mol": 13.1}
{"isomer": "CS[C@]1([N+](=O)[O-])C[C@](C)(Cl)N(C(=O)COC(F)(F)F)[C@@H]1[N+](=O)[O-]", "enthalpy_above_the_lowest_of_these_kj_per_mol": 10.3}
{"isomer": "CS[C@]1([N+](=O)[O-])C[C@@](C)(Cl)N(C(=O)COC(F)(F)F)[C@@H]1[N+](=O)[O-]", "enthalpy_above_the_lowest_of_these_kj_per_mol": 0.0}

C11H11ClO (±1 kJ/mol)

{"isomer": "CC(=O)[C@H]1C[C@H]1c1ccc(Cl)cc1", "enthalpy_above_the_lowest_of_these_kj_per_mol": 8.8}
{"isomer": "CC(=O)[C@H]1C[C@@H]1c1ccc(Cl)cc1", "enthalpy_above_the_lowest_of_these_kj_per_mol": 0.0}